**Heats of reaction, computed (gas phase, 298.15 K, ±0.5 kcal/mol)**

| reaction | type | ΔH (kcal/mol) |
| --- | --- | --- |
| CC(S)CCN + C (methane) = CCCN + CCS | exchange of groups with methane | 5.3 |
| CC(S)CCN + ClCl (chlorine) = CC(S)C(Cl)CN + Cl (hydrogen chloride) | chlorination of a saturated carbon | -31.2 |
| CC(S)CF + ClCl (chlorine) = CC(S)C(F)Cl + Cl (hydrogen chloride) | chlorination of a saturated carbon | -30.8 |
| CC(S)CF + C (methane) = CC(C)S + CF (fluoromethane) | exchange of groups with methane | 6.1 |
| CC(S)CN(C)C + ClCl (chlorine) = CC(S)C(Cl)N(C)C + Cl (hydrogen chloride) | chlorination of a saturated carbon | -35.0 |
| CC(S)CN(C)C + C (methane) = CCN(C)C + CCS | exchange of groups with methane | 6.0 |
| CC(S)CS(C)(=O)=O + ClCl (chlorine) = CC(S)(Cl)CS(C)(=O)=O + Cl (hydrogen chloride) | chlorination of a saturated carbon | -27.7 |
| CC(S)CS(C)(=O)=O + ClCl (chlorine) = CC(S)CS(=O)(=O)CCl + Cl (hydrogen chloride) | chlorination of a saturated carbon | -23.7 |